Calculated conformers (isolated molecules, atoms numbered as in the SMILES, hydrogens last, machine-learned potential, ±0.4 kJ/mol)

C=C[C@H]1Cc2nc(P(C)C)cnc2CN1:

| conformer | shape | ΔE (kJ/mol) |
| --- | --- | --- |
| 1 | C1-C2-C3-C4 118°; N6-C7-P8-C9 93° | 0.00 |
| 2 | C1-C2-C3-C4 -132°; N6-C7-P8-C9 47° | 0.35 |
| 3 | C1-C2-C3-C4 6°; N6-C7-P8-C9 51° | 0.62 |
| 4 | C1-C2-C3-C4 -132°; N6-C7-P8-C9 -48° | 2.67 |
| 5 | C1-C2-C3-C4 5°; N6-C7-P8-C9 96° | 3.46 |

C=C[C@H]1Cc2ncnnc21:

| conformer | shape | ΔE (kJ/mol) |
| --- | --- | --- |
| 1 | C1-C2-C3-C4 -114° | 0.00 |
| 2 | C1-C2-C3-C4 129° | 1.96 |

C=C[C@H]1Cc2ncoc2[C@H](C(F)F)O1:

| conformer | shape | ΔE (kJ/mol) |
| --- | --- | --- |
| 1 | C1-C2-C3-C4 -122°; C9-C10-C11-F12 67° | 0.00 |
| 2 | C1-C2-C3-C4 0°; C9-C10-C11-F12 73° | 3.28 |
| 3 | C1-C2-C3-C4 12°; C9-C10-C11-F12 59° | 3.86 |
| 4 | C1-C2-C3-C4 -156°; C9-C10-C11-F12 61° | 4.60 |
| 5 | C1-C2-C3-C4 130°; C9-C10-C11-F12 73° | 5.62 |

C=C[C@H]1Cc2ncoc2[C@@H](C(F)F)O1:

| conformer | shape | ΔE (kJ/mol) |
| --- | --- | --- |
| 1 | C1-C2-C3-C4 -125°; C9-C10-C11-F12 -62° | 0.00 |
| 2 | C1-C2-C3-C4 112°; C9-C10-C11-F12 45° | 1.24 |
| 3 | C1-C2-C3-C4 -122°; C9-C10-C11-F12 180° | 4.75 |
| 4 | C1-C2-C3-C4 12°; C9-C10-C11-F12 -180° | 7.33 |
| 5 | C1-C2-C3-C4 132°; C9-C10-C11-F12 38° | 14.18 |

C=C[C@H]1Cc2nnccc2N1:

| conformer | shape | ΔE (kJ/mol) |
| --- | --- | --- |
| 1 | C1-C2-C3-C4 120° | 0.00 |
| 2 | C1-C2-C3-C4 127° | 0.67 |
| 3 | C1-C2-C3-C4 -106° | 1.92 |
| 4 | C1-C2-C3-C4 -110° | 2.83 |
| 5 | C1-C2-C3-C4 16° | 8.62 |

C=C[C@H]1[N@](CN)[C@]1(C)C(N)=O:

| conformer | shape | ΔE (kJ/mol) |
| --- | --- | --- |
| 1 | C1-C2-C3-N4 7°; C3-N4-C5-N6 -158°; N4-C5-N6-H18 -174°; N4-C7-C9-N10 62°; C7-C9-N10-H23 -177°; hydrogen bond N10-H···N6 2.09 Å | 0.00 |
| 2 | C1-C2-C3-N4 154°; C3-N4-C5-N6 -149°; N4-C5-N6-H18 -48°; N4-C7-C9-N10 130°; C7-C9-N10-H23 174° | 1.96 |
| 3 | C1-C2-C3-N4 154°; C3-N4-C5-N6 93°; N4-C5-N6-H18 -68°; N4-C7-C9-N10 127°; C7-C9-N10-H23 2° | 3.47 |
| 4 | C1-C2-C3-N4 -130°; C3-N4-C5-N6 -157°; N4-C5-N6-H18 -55°; N4-C7-C9-N10 -110°; C7-C9-N10-H23 -175°; hydrogen bond N6-H···O11 2.29 Å | 10.45 |
| 5 | C1-C2-C3-N4 149°; C3-N4-C5-N6 83°; N4-C5-N6-H18 62°; N4-C7-C9-N10 -111°; C7-C9-N10-H23 -6° | 15.79 |